## Bond strengths of COC1CCCCC1S(C)(=O)=O (calculated, isolated molecules, 298.15 K, from a machine-learned potential, ±0.5 kcal/mol)

bond: radicals formed, bond dissociation enthalpy (kcal/mol)
C-H: [CH2]S(=O)(=O)C1CCCCC1OC + [H] (hydrogen atom), 104.2
C-H: COC1CCC[CH]C1S(C)(=O)=O + [H] (hydrogen atom), 99.9
C-H: COC1[CH]CCCC1S(C)(=O)=O + [H] (hydrogen atom), 99.9
C-H: COC1CC[CH]CC1S(C)(=O)=O + [H] (hydrogen atom), 99.4
C-H: COC1C[CH]CCC1S(C)(=O)=O + [H] (hydrogen atom), 99.4
C-H: COC1CCCC[C]1S(C)(=O)=O + [H] (hydrogen atom), 99.1
C-H: [CH2]OC1CCCCC1S(C)(=O)=O + [H] (hydrogen atom), 96.2
C-H: CO[C]1CCCCC1S(C)(=O)=O + [H] (hydrogen atom), 94.4
C-O: C[O] (methoxy radical) + CS(=O)(=O)C1[CH]CCCC1, 87.9
C-O: [CH3] (methyl radical) + CS(=O)(=O)C1CCCCC1[O], 84.4
C-S: COC1[CH]CCCC1 + C[S](=O)=O, 73.5
C-S: COC1CCCCC1[S](=O)=O + [CH3] (methyl radical), 71.1